**Conformers (computed, isolated molecules, atoms numbered as in the SMILES, hydrogens last, ±0.1 kcal/mol)**

**NCc1nnoc1C(=O)OC(=O)Oc1c[nH]cn1**

{"conformer": "1", "shape": "H19-N1-C2-C3 55°; N1-C2-C3-N4 -111°; O6-C7-C8-O9 176°; C7-C8-O10-C11 -162°; C8-O10-C11-O12 43°", "energy_above_the_lowest_kcal_per_mol": 0.00}
{"conformer": "2", "shape": "H19-N1-C2-C3 74°; N1-C2-C3-N4 -119°; O6-C7-C8-O9 10°; C7-C8-O10-C11 -115°; C8-O10-C11-O12 -5°", "energy_above_the_lowest_kcal_per_mol": 0.11}
{"conformer": "3", "shape": "H19-N1-C2-C3 64°; N1-C2-C3-N4 -55°; O6-C7-C8-O9 -177°; C7-C8-O10-C11 -177°; C8-O10-C11-O12 -106°", "energy_above_the_lowest_kcal_per_mol": 1.08}
{"conformer": "4", "shape": "H19-N1-C2-C3 -175°; N1-C2-C3-N4 -97°; O6-C7-C8-O9 3°; C7-C8-O10-C11 -174°; C8-O10-C11-O12 -114°", "energy_above_the_lowest_kcal_per_mol": 2.05}

**CN(/C=C\S)CC(F)(F)F**

{"conformer": "1", "shape": "C1-N2-C3-C4 160°; C3-C4-S5-H16 -16°; C1-N2-C6-C7 -81°; N2-C6-C7-F8 65°", "energy_above_the_lowest_kcal_per_mol": 0.00}
{"conformer": "2", "shape": "C1-N2-C3-C4 150°; C3-C4-S5-H16 -17°; C1-N2-C6-C7 62°; N2-C6-C7-F8 53°", "energy_above_the_lowest_kcal_per_mol": 0.16}
{"conformer": "3", "shape": "C1-N2-C3-C4 -3°; C3-C4-S5-H16 -126°; C1-N2-C6-C7 79°; N2-C6-C7-F8 -180°", "energy_above_the_lowest_kcal_per_mol": 0.81}
{"conformer": "4", "shape": "C1-N2-C3-C4 3°; C3-C4-S5-H16 -121°; C1-N2-C6-C7 -78°; N2-C6-C7-F8 180°", "energy_above_the_lowest_kcal_per_mol": 0.86}
{"conformer": "5", "shape": "C1-N2-C3-C4 173°; C3-C4-S5-H16 -108°; C1-N2-C6-C7 -75°; N2-C6-C7-F8 -56°", "energy_above_the_lowest_kcal_per_mol": 1.03}

**C=CCCCCCCc1ccccc1**

{"conformer": "1", "shape": "C1-C2-C3-C4 -119°; C2-C3-C4-C5 -179°; C3-C4-C5-C6 -180°; C4-C5-C6-C7 180°; C5-C6-C7-C8 180°", "energy_above_the_lowest_kcal_per_mol": 0.00}
{"conformer": "2", "shape": "C1-C2-C3-C4 0°; C2-C3-C4-C5 -179°; C3-C4-C5-C6 178°; C4-C5-C6-C7 -179°; C5-C6-C7-C8 179°", "energy_above_the_lowest_kcal_per_mol": 0.22}
{"conformer": "3", "shape": "C1-C2-C3-C4 -120°; C2-C3-C4-C5 64°; C3-C4-C5-C6 177°; C4-C5-C6-C7 174°; C5-C6-C7-C8 61°", "energy_above_the_lowest_kcal_per_mol": 0.26}
{"conformer": "4", "shape": "C1-C2-C3-C4 119°; C2-C3-C4-C5 174°; C3-C4-C5-C6 63°; C4-C5-C6-C7 177°; C5-C6-C7-C8 178°", "energy_above_the_lowest_kcal_per_mol": 0.49}
{"conformer": "5", "shape": "C1-C2-C3-C4 120°; C2-C3-C4-C5 -65°; C3-C4-C5-C6 -175°; C4-C5-C6-C7 -64°; C5-C6-C7-C8 -176°", "energy_above_the_lowest_kcal_per_mol": 0.63}

**FC(F)[C@H](O[C@H]1NC[C@H]2CCCC[C@H]2N1)c1[nH]cc2ccccc12**

{"conformer": "1", "shape": "F1-C2-C4-O5 51°; C2-C4-O5-C6 128°; C4-O5-C6-N7 -50°; C2-C4-C16-N17 -164°; O5 on C6 equatorial; C10 on C9 axial; C13 on C14 equatorial; C8 on C9 equatorial; N15 on C14 axial; hydrogen bond N17-H···N15 2.12 Å", "energy_above_the_lowest_kcal_per_mol": 0.00}
{"conformer": "2", "shape": "F1-C2-C4-O5 -175°; C2-C4-O5-C6 147°; C4-O5-C6-N7 -66°; C2-C4-C16-N17 -100°; O5 on C6 equatorial; C10 on C9 axial; C13 on C14 equatorial; C8 on C9 equatorial; N15 on C14 axial", "energy_above_the_lowest_kcal_per_mol": 0.07}
{"conformer": "3", "shape": "F1-C2-C4-O5 55°; C2-C4-O5-C6 140°; C4-O5-C6-N7 -80°; C2-C4-C16-N17 89°", "energy_above_the_lowest_kcal_per_mol": 4.12}
{"conformer": "4", "shape": "F1-C2-C4-O5 -171°; C2-C4-O5-C6 170°; C4-O5-C6-N7 131°; C2-C4-C16-N17 -102°; O5 on C6 equatorial; C10 on C9 axial; C13 on C14 equatorial; C8 on C9 equatorial; N15 on C14 axial", "energy_above_the_lowest_kcal_per_mol": 4.88}
{"conformer": "5", "shape": "F1-C2-C4-O5 -58°; C2-C4-O5-C6 169°; C4-O5-C6-N7 173°; C2-C4-C16-N17 50°", "energy_above_the_lowest_kcal_per_mol": 6.01}

**FC(F)[C@H](O[C@H]1NC[C@H]2CCCC[C@@H]2N1)c1[nH]cc2ccccc12**

{"conformer": "1", "shape": "F1-C2-C4-O5 -62°; C2-C4-O5-C6 124°; C4-O5-C6-N7 -57°; C2-C4-C16-N17 -179°; hydrogen bond N17-H···N15 2.05 Å", "energy_above_the_lowest_kcal_per_mol": 0.00}
{"conformer": "2", "shape": "F1-C2-C4-O5 -180°; C2-C4-O5-C6 138°; C4-O5-C6-N7 -69°; C2-C4-C16-N17 -92°", "energy_above_the_lowest_kcal_per_mol": 1.23}
{"conformer": "3", "shape": "F1-C2-C4-O5 69°; C2-C4-O5-C6 161°; C4-O5-C6-N7 84°; C2-C4-C16-N17 63°", "energy_above_the_lowest_kcal_per_mol": 1.91}
{"conformer": "4", "shape": "F1-C2-C4-O5 50°; C2-C4-O5-C6 77°; C4-O5-C6-N7 48°; C2-C4-C16-N17 90°", "energy_above_the_lowest_kcal_per_mol": 2.63}
{"conformer": "5", "shape": "F1-C2-C4-O5 52°; C2-C4-O5-C6 99°; C4-O5-C6-N7 140°; C2-C4-C16-N17 80°", "energy_above_the_lowest_kcal_per_mol": 3.22}

**FC(F)[C@H](O[C@H]1NC[C@@H]2CCCC[C@@H]2N1)c1[nH]cc2ccccc12**

{"conformer": "1", "shape": "F1-C2-C4-O5 63°; C2-C4-O5-C6 102°; C4-O5-C6-N7 175°; C2-C4-C16-N17 55°", "energy_above_the_lowest_kcal_per_mol": 0.00}
{"conformer": "2", "shape": "F1-C2-C4-O5 -58°; C2-C4-O5-C6 169°; C4-O5-C6-N7 170°; C2-C4-C16-N17 51°", "energy_above_the_lowest_kcal_per_mol": 2.53}
{"conformer": "3", "shape": "F1-C2-C4-O5 -64°; C2-C4-O5-C6 139°; C4-O5-C6-N7 -65°; C2-C4-C16-N17 -86°", "energy_above_the_lowest_kcal_per_mol": 3.28}
{"conformer": "4", "shape": "F1-C2-C4-O5 -63°; C2-C4-O5-C6 173°; C4-O5-C6-N7 116°; C2-C4-C16-N17 108°; hydrogen bond N17-H···N7 2.04 Å", "energy_above_the_lowest_kcal_per_mol": 3.39}
{"conformer": "5", "shape": "F1-C2-C4-O5 179°; C2-C4-O5-C6 80°; C4-O5-C6-N7 150°; C2-C4-C16-N17 51°", "energy_above_the_lowest_kcal_per_mol": 5.62}